# Calculated conformers (isolated molecules, atoms numbered as in the SMILES, hydrogens last, machine-learned potential, ±0.1 kcal/mol)

## CO[C@@H]1CCC=C[C@H]1S

| conformer | shape | energy above the lowest (kcal/mol) |
| --- | --- | --- |
| 1 | C1-O2-C3-C4 -82°; C7-C8-S9-H21 -177° | 0.00 |
| 2 | C1-O2-C3-C4 -158°; C7-C8-S9-H21 -163° | 0.66 |
| 3 | C1-O2-C3-C4 -87°; C7-C8-S9-H21 45° | 0.76 |
| 4 | C1-O2-C3-C4 -158°; C7-C8-S9-H21 -35° | 1.68 |
| 5 | C1-O2-C3-C4 -81°; C7-C8-S9-H21 -29° | 1.87 |

## CO[C@@H]1CCC=C[C@@H]1c1ccc(F)cc1

| conformer | shape | energy above the lowest (kcal/mol) |
| --- | --- | --- |
| 1 | C1-O2-C3-C4 -76°; C7-C8-C9-C10 150° | 0.00 |
| 2 | C1-O2-C3-C4 -134°; C7-C8-C9-C10 -40° | 0.02 |
| 3 | C1-O2-C3-C4 -76°; C7-C8-C9-C10 141° | 0.15 |
| 4 | C1-O2-C3-C4 -157°; C7-C8-C9-C10 -32° | 0.31 |
| 5 | C1-O2-C3-C4 32°; C7-C8-C9-C10 146° | 2.00 |

## CO[C@@H]1CCC=C[C@H]1c1ccc(F)cc1

| conformer | shape | energy above the lowest (kcal/mol) |
| --- | --- | --- |
| 1 | C1-O2-C3-C4 -85°; C7-C8-C9-C10 42° | 0.00 |
| 2 | C1-O2-C3-C4 -131°; C7-C8-C9-C10 45° | 0.49 |
| 3 | C1-O2-C3-C4 -67°; C7-C8-C9-C10 30° | 0.61 |
| 4 | C1-O2-C3-C4 -159°; C7-C8-C9-C10 29° | 0.64 |
| 5 | C1-O2-C3-C4 52°; C7-C8-C9-C10 47° | 2.53 |